Enthalpies of isomers (calculated, isolated molecules, 298.15 K)

C7H12BN5O3 (±1.1 kJ/mol)

isomer: enthalpy above the lowest of these (kJ/mol)
OB(O)[C@H]1OCN[C@@H]1CNc1ccnnn1: 0
OB(O)[C@H]1OCN[C@H]1CNc1ccnnn1: 0

C14H26N3O3PSSi (±1.4 kJ/mol)

C[C@H](C[Si](C)(C)n1nc(C(N)=O)cc1P(C)C)O[C@H]1CCOS1: 0
C[C@H](C[Si](C)(C)n1nc(C(N)=O)cc1P(C)C)O[C@@H]1CCOS1: 15

C11H11NO (±1 kJ/mol)

O[C@@H]1C=C[C@@H](c2ccncc2)C=C1: 0
O[C@@H]1C=C[C@H](c2ccncc2)C=C1: 1

C8H16N2O (±0.9 kJ/mol)

CN(C)[C@H]1CCC[C@@H](C=O)N1: 0
CN(C)[C@H]1CCC[C@H](C=O)N1: 0

C7H13N3O2 (±2 kJ/mol)

C[C@H](C[C@H](O)CN)c1ncno1: 49
C[C@H](N)Oc1cc(CCO)n[nH]1: 14
CC(C)Oc1ncn(CCO)n1: 0
Cc1nonc1NOCC(C)C: 326
NCOCc1cn[nH]c1CCO: 41
O/N=C/[C@H]1CCN[C@@H](/C=N/O)C1: 267

C5H6N2O2 (±1.7 kJ/mol)

CC(=O)c1cc(N)no1: 149
Cc1cc(C(N)=O)no1: 82
Cc1cc(C(=O)O)n[nH]1: 0
COc1cc(C=O)n[nH]1: 143
O=Cc1cc(CO)n[nH]1: 110
NC(=O)c1cocc1N: 29
Oc1cc([C@H]2CO2)[nH]n1: 191
COC(=O)c1cc[nH]n1: 63
CC(=O)Nc1cnco1: 32
CC(=O)c1cc(O)[nH]n1: 74
O=C(O)Cc1cc[nH]n1: 15
CC(=O)Nc1ccno1: 118

C11H16NP (±2 kJ/mol)

Cc1ccc(C(=N)CP(C)C)cc1: 0
CP(C)[C@H]1CC[C@@H]1c1ccncc1: 72
Cc1ccc([C@H]2C[N@]2P(C)C)cc1: 63
Cc1ccc([C@H]2N[C@@H]2P(C)C)cc1: 78
CP(C)[C@H]1C[N@]1Cc1ccccc1: 115
CP(C)[C@H]1N[C@@H]1Cc1ccccc1: 87

C12H23BFNO2 (±1.1 kJ/mol)

OB(O)[C@H]1CCC[C@]2(F)CCCCC[C@H]2NC1: 4
OB(O)[C@H]1CCC[C@@]2(F)CCCCC[C@H]2NC1: 2
OB(O)[C@H]1CCC[C@]2(F)CCCCC[C@@H]2NC1: 0
OB(O)[C@H]1CCC[C@@]2(F)CCCCC[C@@H]2NC1: 11